Bond dissociation enthalpies of COc1ccc(N2CCCO2)cc1 (computed, isolated molecules, 298.15 K, ±0.6 kcal/mol)

bond,radicals formed,bond dissociation enthalpy (kcal/mol)
C-O,[CH3] + [O]c1ccc(N2CCCO2)cc1,59.7
C-N,COc1cc[c]cc1 + C1C[N]OC1,79.6
C-H,COc1ccc(N2[CH]CCO2)cc1 + [H],93.7
C-H,COc1ccc(N2CC[CH]O2)cc1 + [H],95.1
C-H,[CH2]Oc1ccc(N2CCCO2)cc1 + [H],97.2
C-H,COc1ccc(N2C[CH]CO2)cc1 + [H],99.4
C-O,C[O] + [c]1ccc(N2CCCO2)cc1,101.5
C-H,COc1c[c]c(N2CCCO2)cc1 + [H],111.9
C-H,COc1[c]cc(N2CCCO2)cc1 + [H],112.4